Computed conformers (isolated molecules, atoms numbered as in the SMILES, hydrogens last, from a machine-learned potential, ±0.1 kcal/mol)

O=C(O[C@H]1CC[C@H]2COCCC[C@@H]2C1)c1ccccc1

conformer	shape	energy above the lowest (kcal/mol)
1	O1-C2-O3-C4 -1°; C2-O3-C4-C5 157°; O1-C2-C15-C16 -2°; O3 on C4 axial; C8 on C7 equatorial; C12 on C13 equatorial	0.00
2	O1-C2-O3-C4 2°; C2-O3-C4-C5 82°; O1-C2-C15-C16 5°; O3 on C4 axial; C8 on C7 equatorial; C12 on C13 equatorial	0.12
3	O1-C2-O3-C4 2°; C2-O3-C4-C5 83°; O1-C2-C15-C16 5°; O3 on C4 axial; C8 on C7 equatorial; C12 on C13 equatorial	0.94
4	O1-C2-O3-C4 0°; C2-O3-C4-C5 81°; O1-C2-C15-C16 178°; O3 on C4 axial; C8 on C7 equatorial; C12 on C13 equatorial	0.94
5	O1-C2-O3-C4 -2°; C2-O3-C4-C5 160°; O1-C2-C15-C16 0°; O3 on C4 axial; C8 on C7 equatorial; C12 on C13 equatorial	1.02

CO[C@H]1CCC=C[C@H]1[C@H]1CO1

conformer	shape	energy above the lowest (kcal/mol)
1	C1-O2-C3-C4 69°; C7-C8-C9-C10 -144°	0.00
2	C1-O2-C3-C4 76°; C7-C8-C9-C10 -22°	0.38
3	C1-O2-C3-C4 168°; C7-C8-C9-C10 -24°	0.62
4	C1-O2-C3-C4 169°; C7-C8-C9-C10 124°	1.86
5	C1-O2-C3-C4 89°; C7-C8-C9-C10 81°	2.16